# Computed reaction enthalpies from bond strengths (gas phase, 298.15 K, bond dissociation enthalpies in kcal/mol, machine-learned potential, ±0.6 kcal/mol)

C=CC(COC)OC(=O)CCC#N + hydrogen sulfide (S) → C=CS + COCCOC(=O)CCC#N
Broken: C-C in C=CC(COC)OC(=O)CCC#N 100.1, S-H in hydrogen sulfide (S) 90.9
Formed: C-S in C=CS 86.2, C-H in COCCOC(=O)CCC#N 98.4
ΔH = 191.0 - 184.6 = 6.4 kcal/mol

C=CC(COC)OC(C)=O + chlorine (ClCl) → C=CC(Cl)(COC)OC(C)=O + hydrogen chloride (Cl)
Broken: C-H in C=CC(COC)OC(C)=O 85.3, Cl-Cl in chlorine (ClCl) 57.8
Formed: C-Cl in C=CC(Cl)(COC)OC(C)=O 67.4, H-Cl in hydrogen chloride (Cl) 103.0
ΔH = 143.1 - 170.4 = -27.3 kcal/mol